## Enthalpies of isomers (calculated, gas phase, 298.15 K)

### C8H7F3O (±0.9 kJ/mol)

| isomer | relative enthalpy (kJ/mol) |
| --- | --- |
| CC#CCC(=O)/C=C\C(F)(F)F | 23 |
| CC#CCC(=O)/C=C/C(F)(F)F | 0 |

### C10H14O2 (±2 kJ/mol)

| isomer | relative enthalpy (kJ/mol) |
| --- | --- |
| C=CO[C@H](/C=C/[C@H]1CO1)C1CC1 | 341 |
| CC(=O)O/C(=C\C1CC1)C1CC1 | 173 |
| Cc1ccc(C(CO)CO)cc1 | 0 |

### C13H13NO4 (±1.2 kJ/mol)

| isomer | relative enthalpy (kJ/mol) |
| --- | --- |
| C=C(CO/C=C/c1ccc([N+](=O)[O-])cc1)[C@H]1CO1 | 0 |
| C=C(CO/C=C\c1ccc([N+](=O)[O-])cc1)[C@H]1CO1 | 0 |

### C10H10BN5O6S2 (±1.4 kJ/mol)

| isomer | relative enthalpy (kJ/mol) |
| --- | --- |
| O=Cc1nc(/C(=N\O[C@H](O)c2cnsc2)NC(=O)CB(O)O)ns1 | 14 |
| O=Cc1nc(/C(=N/O[C@H](O)c2cnsc2)NC(=O)CB(O)O)ns1 | 0 |